# Computed reaction enthalpies from bond strengths (gas phase, 298.15 K, bond dissociation enthalpies in kJ/mol, from a machine-learned potential, ±2 kJ/mol)

ONC1CCCC1O + ClCl (chlorine) → ONC1(Cl)CCCC1O + Cl (hydrogen chloride); broken C-H in ONC1CCCC1O 386.4, Cl-Cl in ClCl (chlorine) 242.0; formed C-Cl in ONC1(Cl)CCCC1O 342.6, H-Cl in Cl (hydrogen chloride) 431.1; ΔH 628.4 - 773.7 = -145.3 kJ/mol